## Bond dissociation enthalpies of COc1ccc(-c2ccc(C(F)(F)F)s2)cc1 (computed, isolated molecules, 298.15 K, from a machine-learned potential, ±3 kJ/mol)

{"bond": "C-O", "radicals_formed": "[CH3] (methyl radical) + [O]c1ccc(-c2ccc(C(F)(F)F)s2)cc1", "bond_dissociation_enthalpy_kj_per_mol": 263}
{"bond": "C-O", "radicals_formed": "C[O] (methoxy radical) + FC(F)(F)c1ccc(-c2cc[c]cc2)s1", "bond_dissociation_enthalpy_kj_per_mol": 429}
{"bond": "C-C", "radicals_formed": "COc1cc[c]cc1 + FC(F)(F)c1cc[c]s1", "bond_dissociation_enthalpy_kj_per_mol": 524}
{"bond": "C-C", "radicals_formed": "COc1ccc(-c2cc[c]s2)cc1 + F[C](F)F", "bond_dissociation_enthalpy_kj_per_mol": 476}
{"bond": "C-F", "radicals_formed": "COc1ccc(-c2ccc([C](F)F)s2)cc1 + [F] (fluorine atom)", "bond_dissociation_enthalpy_kj_per_mol": 484}
{"bond": "C-H", "radicals_formed": "[CH2]Oc1ccc(-c2ccc(C(F)(F)F)s2)cc1 + [H] (hydrogen atom)", "bond_dissociation_enthalpy_kj_per_mol": 410}
{"bond": "C-H", "radicals_formed": "COc1[c]cc(-c2ccc(C(F)(F)F)s2)cc1 + [H] (hydrogen atom)", "bond_dissociation_enthalpy_kj_per_mol": 472}
{"bond": "C-H", "radicals_formed": "COc1c[c]c(-c2ccc(C(F)(F)F)s2)cc1 + [H] (hydrogen atom)", "bond_dissociation_enthalpy_kj_per_mol": 472}
{"bond": "C-H", "radicals_formed": "COc1ccc(-c2[c]cc(C(F)(F)F)s2)cc1 + [H] (hydrogen atom)", "bond_dissociation_enthalpy_kj_per_mol": 485}
{"bond": "C-H", "radicals_formed": "COc1ccc(-c2c[c]c(C(F)(F)F)s2)cc1 + [H] (hydrogen atom)", "bond_dissociation_enthalpy_kj_per_mol": 489}